Calculated bond strengths of CCC(O)C(=O)OCC#N (isolated molecules, 298.15 K, ±0.5 kcal/mol)

bond: radicals formed; bond dissociation enthalpy (kcal/mol)
C-C: [CH3] (methyl radical) + [CH2]C(O)C(=O)OCC#N; 91.4
C-C: [CH2]C (ethyl radical) + N#CCOC(=O)[CH]O; 75.2
C-O: CC[CH]C(=O)OCC#N + [OH] (hydroxyl radical); 89.1
C-C: CC[CH]O + N#CCO[C]=O; 92.3
C-O: CCC(O)[C]=O + N#CC[O]; 100.8
C-O: CCC(O)C([O])=O + [CH2]C#N; 78.1
C-C: [CH2]OC(=O)C(O)CC + [C]#N; 113.8
C-H: [CH2]CC(O)C(=O)OCC#N + [H] (hydrogen atom); 101.4
C-H: C[CH]C(O)C(=O)OCC#N + [H] (hydrogen atom); 100.3
C-H: CC[C](O)C(=O)OCC#N + [H] (hydrogen atom); 82.0
O-H: CCC([O])C(=O)OCC#N + [H] (hydrogen atom); 109.4
C-H: CCC(O)C(=O)O[CH]C#N + [H] (hydrogen atom); 90.9